## Calculated enthalpies of isomers (isolated molecules, 298.15 K)

### C14H17N (±3 kJ/mol)

isomer	ΔH relative to the lowest isomer listed (kJ/mol)
CC(C)c1ccc(Cc2ccccc2)[nH]1	0
CC(C)(C)C/C=C/c1cccc(C#N)c1	43
CC(C)(C)c1cccc(/C=C/CC#N)c1	52
C#CC1CCN(Cc2ccccc2)CC1	190
C#CN1CCC(Cc2ccccc2)CC1	196

### C14H19N7O3 (±4 kJ/mol)

isomer	ΔH relative to the lowest isomer listed (kJ/mol)
Cc1c(C(C)(C)C)n[nH]c1NC(=O)N(C=O)c1[nH]cnc1/C=N\O	0
O=C(OC[C@@](/C=N/O)(C1CCCCC1)n1cncn1)c1nc[nH]n1	118
CC(=O)NC[C@@](C)(COCc1cccnc1)c1nnn(/C=N\O)n1	206
CCOc1cc(N(C(=O)c2ccnnn2)/C(CCCN)=N/O)c[nH]1	314

### C7H14N2O3 (±0.9 kJ/mol)

isomer	ΔH relative to the lowest isomer listed (kJ/mol)
N[C@@H]1C[C@H]([N+](=O)[O-])CC[C@H]1CO	0
N[C@@H]1C[C@@H]([N+](=O)[O-])CC[C@H]1CO	1
N[C@@H]1C[C@@H]([N+](=O)[O-])CC[C@@H]1CO	7
N[C@@H]1C[C@H]([N+](=O)[O-])CC[C@@H]1CO	9

### C15H27F3N4Si (±1.4 kJ/mol)

isomer	ΔH relative to the lowest isomer listed (kJ/mol)
CN[C@@H]1C[C@H](C(F)(F)F)CN[C@H]1CCc1[nH]ncc1[Si](C)(C)C	0
CN[C@@H]1C[C@@H](C(F)(F)F)CN[C@@H]1CCc1[nH]ncc1[Si](C)(C)C	0
CN[C@@H]1C[C@H](C(F)(F)F)CN[C@@H]1CCc1[nH]ncc1[Si](C)(C)C	5
CN[C@@H]1C[C@@H](C(F)(F)F)CN[C@H]1CCc1[nH]ncc1[Si](C)(C)C	8